Computed bonds broken and formed (isolated molecules, 298.15 K, bond dissociation enthalpies in kJ/mol, ±2 kJ/mol)

C=CCC(=O)OC(C)Cc1ccc(F)cc1 + OO -> C=CCC(=O)OC(C)O + OCc1ccc(F)cc1
Broken: C-C in C=CCC(=O)OC(C)Cc1ccc(F)cc1 326.2, O-O in OO 209.5
Formed: C-O in C=CCC(=O)OC(C)O 429.1, C-O in OCc1ccc(F)cc1 337.3
ΔH = 535.7 - 766.4 = -230.7 kJ/mol

CCC(C(=O)O)C(=O)O + Br -> CBr + CC(C(=O)O)C(=O)O
Broken: C-C in CCC(C(=O)O)C(=O)O 380.7, Br-H in Br 364.7
Formed: C-Br in CBr 293.5, C-H in CC(C(=O)O)C(=O)O 428.1
ΔH = 745.4 - 721.6 = 23.8 kJ/mol